Bonds broken and formed (calculated, isolated molecules, 298.15 K, bond dissociation enthalpies in kJ/mol, ±1.9 kJ/mol)

O=C1CC1C(F)(F)F + [H][H] → F + O=C1CC1C(F)F; broken F-C in O=C1CC1C(F)(F)F 523.5, H-H in [H][H] 435.4; formed F-H in F 570.3, C-H in O=C1CC1C(F)F 419.1; ΔH 958.9 - 989.4 = -30.5 kJ/mol

O=C1CC1O + ClCl → O=C1CC1(O)Cl + Cl; broken C-H in O=C1CC1O 379.0, Cl-Cl in ClCl 242.0; formed C-Cl in O=C1CC1(O)Cl 314.8, H-Cl in Cl 431.1; ΔH 621.0 - 745.9 = -124.9 kJ/mol